Bonds broken and formed, calculated (gas phase, 298.15 K, bond dissociation enthalpies in kcal/mol, machine-learned potential, ±0.6 kcal/mol)

CNC(=O)NCNC(C)=O + N -> CNC(=O)NCN + CC(N)=O: ΔH 7.1 kcal/mol
  broken: C-N in CNC(=O)NCNC(C)=O 94.9, N-H in N 107.2
  formed: C-N in CNC(=O)NCN 83.4, N-H in CC(N)=O 111.6

O=C(O)c1csc(C(F)(F)F)n1 + OO -> Oc1csc(C(F)(F)F)n1 + O=C(O)O: ΔH -69.8 kcal/mol
  broken: C-C in O=C(O)c1csc(C(F)(F)F)n1 106.6, O-O in OO 50.1
  formed: C-O in Oc1csc(C(F)(F)F)n1 115.3, C-O in O=C(O)O 111.2